Bond lengths and angles (calculated, gas phase, atoms numbered as in the SMILES, hydrogens last):

CS(=O)(=O)[C@H](F)Cc1ccc(N)cc1

bond: length (Å)
C1-S2: 1.763
S2=O3: 1.432
S2=O4: 1.435
S2-C5: 1.815
C5-F6: 1.380
C5-C7: 1.517
C7-C8: 1.504
C8:C9: 1.394
C9:C10: 1.388
C10:C11: 1.396
C11-N12: 1.394
C11:C13: 1.397
C13:C14: 1.387
C14:C8: 1.395

angle: value (degrees)
C1-S2-O3: 107.6
C1-S2-O4: 109.8
C1-S2-C5: 105.4
O3-S2-O4: 120.2
O3-S2-C5: 106.5
O4-S2-C5: 106.3
S2-C5-F6: 107.5
S2-C5-C7: 115.5
F6-C5-C7: 111.1
C5-C7-C8: 115.0
C7-C8-C9: 120.8
C7-C8-C14: 121.1
C9-C8-C14: 118.1
C8-C9-C10: 121.2

CS(=O)(=O)[C@H](F)Cc1ccncc1

bond: length (Å)
C1-S2: 1.762
S2=O3: 1.431
S2=O4: 1.434
S2-C5: 1.806
C5-F6: 1.378
C5-C7: 1.514
C7-C8: 1.503
C8:C9: 1.392
C9:C10: 1.389
C10:N11: 1.336
N11:C12: 1.335
C12:C13: 1.390
C13:C8: 1.391

angle: value (degrees)
C1-S2-O3: 108.6
C1-S2-O4: 109.3
C1-S2-C5: 102.9
O3-S2-O4: 120.7
O3-S2-C5: 108.2
O4-S2-C5: 105.8
S2-C5-F6: 107.9
S2-C5-C7: 109.5
F6-C5-C7: 110.8
C5-C7-C8: 110.9
C7-C8-C9: 121.4
C7-C8-C13: 121.1
C9-C8-C13: 117.4
C8-C9-C10: 119.0

CS(=O)(=O)C[C@H](F)Br

bond: length (Å)
C1-S2: 1.763
S2=O3: 1.434
S2=O4: 1.432
S2-C5: 1.791
C5-C6: 1.505
C6-F7: 1.367
C6-Br8: 1.937

angle: value (degrees)
C1-S2-O3: 108.5
C1-S2-O4: 108.0
C1-S2-C5: 105.4
O3-S2-O4: 120.6
O3-S2-C5: 107.0
O4-S2-C5: 106.3
S2-C5-C6: 112.9
C5-C6-F7: 110.1
C5-C6-Br8: 109.8
F7-C6-Br8: 108.4

CS(=O)(=O)C[C@H](F)CCO

bond: length (Å)
C1-S2: 1.765
S2=O3: 1.430
S2=O4: 1.443
S2-C5: 1.772
C5-C6: 1.530
C6-F7: 1.396
C6-C8: 1.513
C8-C9: 1.524
C9-O10: 1.415

angle: value (degrees)
C1-S2-O3: 108.4
C1-S2-O4: 107.6
C1-S2-C5: 104.7
O3-S2-O4: 119.7
O3-S2-C5: 108.4
O4-S2-C5: 107.1
S2-C5-C6: 113.6
C5-C6-F7: 107.2
C5-C6-C8: 114.1
F7-C6-C8: 109.1
C6-C8-C9: 113.0
C8-C9-O10: 113.2

CS(=O)(=O)C[C@H](F)c1ccc(Cl)cc1

bond: length (Å)
C1-S2: 1.763
S2=O3: 1.433
S2=O4: 1.435
S2-C5: 1.784
C5-C6: 1.516
C6-F7: 1.394
C6-C8: 1.503
C8:C9: 1.391
C9:C10: 1.390
C10:C11: 1.388
C11-Cl12: 1.730
C11:C13: 1.389
C13:C14: 1.389
C14:C8: 1.393

angle: value (degrees)
C1-S2-O3: 108.0
C1-S2-O4: 108.3
C1-S2-C5: 105.6
O3-S2-O4: 120.3
O3-S2-C5: 106.6
O4-S2-C5: 107.1
S2-C5-C6: 114.4
C5-C6-F7: 108.1
C5-C6-C8: 111.3
F7-C6-C8: 109.7
C6-C8-C9: 121.1
C6-C8-C14: 119.4
C9-C8-C14: 119.5
C8-C9-C10: 120.4

C[S@](=O)[C@H](F)CC#N

bond: length (Å)
C1-S2: 1.791
S2=O3: 1.481
S2-C4: 1.832
C4-F5: 1.373
C4-C6: 1.514
C6-C7: 1.461
C7#N8: 1.155

angle: value (degrees)
C1-S2-O3: 107.8
C1-S2-C4: 95.1
O3-S2-C4: 104.2
S2-C4-F5: 108.4
S2-C4-C6: 108.4
F5-C4-C6: 110.7
C4-C6-C7: 111.2
C6-C7-N8: 178.8